Tautomeric equilibria, calculated (gas phase, 298.15 K, ±1.2 to 3 kJ/mol)

| tautomer A | tautomer B | ΔH (A to B) (kJ/mol) | ΔG (A to B) (kJ/mol) | B at equilibrium (%) |
| --- | --- | --- | --- | --- |
| CC#CC(O)C(O)=CS | CC#CC(O)C(=O)CS | -37.1 | -36.9 | >99 |
| CC#CC(O)C(O)C=S | CC#CC(O)C(=O)CS | -48.5 | -51.6 | >99 |
| CC#CC(=O)C(O)CS | CC#CC(O)C(=O)CS | 13.0 | 10.9 | 1 |
| CC#CC(O)=C(O)CS | CC#CC(O)C(=O)CS | -9.5 | -11.2 | 99 |
| CC#CC(O)=C(C)O | CC#CC(O)C(C)=O | -14.3 | -12.7 | >99 |
| C=C(O)C(O)C#CC | CC#CC(O)C(C)=O | -53.1 | -56.6 | >99 |
| CC#CC(=O)C(C)O | CC#CC(O)C(C)=O | 3.7 | 1.6 | 35 |
| C=C1C=CC(C(O)=C(O)CC#CC)C=C1 | CC#CCC(=O)C(O)c1ccc(C)cc1 | -156.0 | -159.7 | >99 |
| C=c1ccc(=C(O)C(O)CC#CC)cc1 | CC#CCC(=O)C(O)c1ccc(C)cc1 | -107.7 | -112.5 | >99 |
| CC#CC=C(O)C(O)c1ccc(C)cc1 | CC#CCC(=O)C(O)c1ccc(C)cc1 | -24.4 | -24.1 | >99 |
| C=C1C=CC(C(=O)C(O)CC#CC)C=C1 | CC#CCC(=O)C(O)c1ccc(C)cc1 | -118.9 | -123.4 | >99 |
| CC(O)=C(N)O | CC(=O)C(N)O | -46.5 | -47.7 | >99 |
| CC(O)C(N)=O | CC(=O)C(N)O | 53.7 | 53.3 | <1 |
| C=C(O)C(N)O | CC(=O)C(N)O | -55.0 | -58.3 | >99 |
| CC(O)C(=N)O | CC(=O)C(N)O | 1.0 | -2.1 | 70 |
| CC(O)C(=O)B(O)O | CC(=O)C(O)B(O)O | -30.6 | -31.1 | >99 |
| C=C(O)C(O)B(O)O | CC(=O)C(O)B(O)O | -70.8 | -71.8 | >99 |
| CC(O)=C(O)C#N | CC(=O)C(O)C#N | -13.3 | -14.9 | >99 |
| C=C(O)C(O)C#N | CC(=O)C(O)C#N | -55.4 | -58.8 | >99 |
| CC(O)C(=O)C#N | CC(=O)C(O)C#N | -19.0 | -20.0 | >99 |